Calculated conformers (isolated molecules, atoms numbered as in the SMILES, hydrogens last, from a machine-learned potential, ±0.4 kJ/mol):

CCOCCN(C)c1cc(Cl)ccc1Sc1ccon1:

conformer: shape | energy above the lowest (kJ/mol)
1: C1-C2-O3-C4 -179°; C2-O3-C4-C5 73°; O3-C4-C5-N6 52°; C4-C5-N6-C7 59°; C5-N6-C8-C9 122° | 0.00
2: C1-C2-O3-C4 176°; C2-O3-C4-C5 -163°; O3-C4-C5-N6 71°; C4-C5-N6-C7 76°; C5-N6-C8-C9 119° | 3.41
3: C1-C2-O3-C4 -180°; C2-O3-C4-C5 -179°; O3-C4-C5-N6 -171°; C4-C5-N6-C7 -64°; C5-N6-C8-C9 23° | 6.18
4: C1-C2-O3-C4 -72°; C2-O3-C4-C5 117°; O3-C4-C5-N6 167°; C4-C5-N6-C7 -83°; C5-N6-C8-C9 118° | 10.07
5: C1-C2-O3-C4 -79°; C2-O3-C4-C5 174°; O3-C4-C5-N6 -58°; C4-C5-N6-C7 94°; C5-N6-C8-C9 118° | 10.99

CCOCCO[C@@]1([N+](=O)[O-])CCCON[C@@H]1/C(Br)=C/c1cnco1:

1: C1-C2-O3-C4 180°; C2-O3-C4-C5 -75°; O3-C4-C5-O6 -60°; C4-C5-O6-C7 167°; C5-O6-C7-N8 -68° | 0.00
2: C1-C2-O3-C4 -177°; C2-O3-C4-C5 85°; O3-C4-C5-O6 -80°; C4-C5-O6-C7 162°; C5-O6-C7-N8 -68° | 1.03
3: C1-C2-O3-C4 -70°; C2-O3-C4-C5 -161°; O3-C4-C5-O6 71°; C4-C5-O6-C7 175°; C5-O6-C7-N8 -71° | 3.43
4: C1-C2-O3-C4 179°; C2-O3-C4-C5 -87°; O3-C4-C5-O6 175°; C4-C5-O6-C7 158°; C5-O6-C7-N8 -69° | 5.80
5: C1-C2-O3-C4 -72°; C2-O3-C4-C5 -170°; O3-C4-C5-O6 -176°; C4-C5-O6-C7 -162°; C5-O6-C7-N8 86° | 9.83

CCOCCO[C@@]1([N+](=O)[O-])CCCON[C@H]1/C(Br)=C\c1cnco1:

1: C1-C2-O3-C4 70°; C2-O3-C4-C5 171°; O3-C4-C5-O6 174°; C4-C5-O6-C7 165°; C5-O6-C7-N8 -70° | 0.00
2: C1-C2-O3-C4 180°; C2-O3-C4-C5 177°; O3-C4-C5-O6 174°; C4-C5-O6-C7 151°; C5-O6-C7-N8 -65° | 1.72
3: C1-C2-O3-C4 -71°; C2-O3-C4-C5 -164°; O3-C4-C5-O6 72°; C4-C5-O6-C7 -155°; C5-O6-C7-N8 -67° | 7.08
4: C1-C2-O3-C4 80°; C2-O3-C4-C5 -171°; O3-C4-C5-O6 72°; C4-C5-O6-C7 -170°; C5-O6-C7-N8 -68° | 9.13
5: C1-C2-O3-C4 81°; C2-O3-C4-C5 -170°; O3-C4-C5-O6 72°; C4-C5-O6-C7 -158°; C5-O6-C7-N8 -68° | 12.23

CCOCCO[C@@H]1CC[C@@H]2[C@@H](CCO)CCC[C@H]2C1:

1: C1-C2-O3-C4 -70°; C2-O3-C4-C5 -158°; O3-C4-C5-O6 75°; C4-C5-O6-C7 -125°; C5-O6-C7-C8 -165°; O6 on C7 axial; C11 on C10 equatorial; C17 on C18 equatorial; C9 on C10 equatorial; C12 on C11 equatorial; C19 on C18 equatorial | 0.00
2: C1-C2-O3-C4 71°; C2-O3-C4-C5 167°; O3-C4-C5-O6 -73°; C4-C5-O6-C7 179°; C5-O6-C7-C8 -72°; O6 on C7 axial; C11 on C10 equatorial; C17 on C18 equatorial; C9 on C10 equatorial; C12 on C11 equatorial; C19 on C18 equatorial | 0.49
3: C1-C2-O3-C4 65°; C2-O3-C4-C5 69°; O3-C4-C5-O6 173°; C4-C5-O6-C7 -90°; C5-O6-C7-C8 -86°; O6 on C7 axial; C11 on C10 equatorial; C17 on C18 equatorial; C9 on C10 equatorial; C12 on C11 equatorial; C19 on C18 equatorial | 9.62
4: C1-C2-O3-C4 -121°; C2-O3-C4-C5 78°; O3-C4-C5-O6 174°; C4-C5-O6-C7 63°; C5-O6-C7-C8 174°; O6 on C7 axial; C11 on C10 equatorial; C17 on C18 equatorial; C9 on C10 equatorial; C12 on C11 equatorial; C19 on C18 equatorial | 14.24
5: C1-C2-O3-C4 71°; C2-O3-C4-C5 -113°; O3-C4-C5-O6 -172°; C4-C5-O6-C7 -74°; C5-O6-C7-C8 -131°; O6 on C7 axial; C11 on C10 equatorial; C17 on C18 equatorial; C9 on C10 equatorial; C12 on C11 equatorial; C19 on C18 equatorial | 16.47

CCOCCO[C@@H]1CC[C@@H]2[C@H](CCO)CCC[C@@H]2C1:

1: C1-C2-O3-C4 76°; C2-O3-C4-C5 177°; O3-C4-C5-O6 177°; C4-C5-O6-C7 132°; C5-O6-C7-C8 -75°; O6 on C7 axial; C11 on C10 equatorial; C17 on C18 axial; C9 on C10 axial; C12 on C11 equatorial; C19 on C18 equatorial | 0.00
2: C1-C2-O3-C4 -178°; C2-O3-C4-C5 -178°; O3-C4-C5-O6 -174°; C4-C5-O6-C7 -107°; C5-O6-C7-C8 -168° | 19.41
3: C1-C2-O3-C4 174°; C2-O3-C4-C5 71°; O3-C4-C5-O6 63°; C4-C5-O6-C7 -170°; C5-O6-C7-C8 -76° | 20.65
4: C1-C2-O3-C4 71°; C2-O3-C4-C5 172°; O3-C4-C5-O6 177°; C4-C5-O6-C7 171°; C5-O6-C7-C8 -173° | 22.66
5: C1-C2-O3-C4 -70°; C2-O3-C4-C5 -170°; O3-C4-C5-O6 57°; C4-C5-O6-C7 56°; C5-O6-C7-C8 -180° | 24.93

CCOCCO[C@@H]1CC[C@H]2[C@@H](CCO)CCC[C@@H]2C1:

1: C1-C2-O3-C4 178°; C2-O3-C4-C5 -172°; O3-C4-C5-O6 77°; C4-C5-O6-C7 -74°; C5-O6-C7-C8 -133°; O6 on C7 equatorial; C11 on C10 equatorial; C17 on C18 equatorial; C9 on C10 equatorial; C12 on C11 axial; C19 on C18 equatorial | 0.00
2: C1-C2-O3-C4 -170°; C2-O3-C4-C5 -63°; O3-C4-C5-O6 -58°; C4-C5-O6-C7 176°; C5-O6-C7-C8 -162°; O6 on C7 equatorial; C11 on C10 equatorial; C17 on C18 equatorial; C9 on C10 equatorial; C12 on C11 axial; C19 on C18 equatorial | 4.73
3: C1-C2-O3-C4 -170°; C2-O3-C4-C5 -84°; O3-C4-C5-O6 66°; C4-C5-O6-C7 71°; C5-O6-C7-C8 -168°; O6 on C7 equatorial; C11 on C10 equatorial; C17 on C18 equatorial; C9 on C10 equatorial; C12 on C11 axial; C19 on C18 equatorial | 8.65
4: C1-C2-O3-C4 69°; C2-O3-C4-C5 172°; O3-C4-C5-O6 180°; C4-C5-O6-C7 90°; C5-O6-C7-C8 -154°; O6 on C7 equatorial; C11 on C10 equatorial; C17 on C18 equatorial; C9 on C10 equatorial; C12 on C11 axial; C19 on C18 equatorial | 9.52
5: C1-C2-O3-C4 -174°; C2-O3-C4-C5 -79°; O3-C4-C5-O6 -172°; C4-C5-O6-C7 -76°; C5-O6-C7-C8 -124°; O6 on C7 equatorial; C11 on C10 equatorial; C17 on C18 equatorial; C9 on C10 equatorial; C12 on C11 axial; C19 on C18 equatorial | 11.21